## Reaction thermochemistry (calculated, gas phase, 298.15 K, ±0.03 eV)

{"reaction": "CN(C)CN=CCO + C ⇌ C=NCN(C)C + CCO", "type": "exchange of groups with methane", "delta_h_ev": 0.430, "delta_g_ev": 0.333, "log10_k": -5.6}
{"reaction": "CN(C)CN=CCO + ClCl ⇌ CN(C)C(Cl)N=CCO + Cl", "type": "chlorination of a saturated carbon", "delta_h_ev": -1.495, "delta_g_ev": -1.479, "log10_k": 25.0}
{"reaction": "CN(C)CN=CCO ⇌ CN(C)CN=CC=O + [H][H]", "type": "loss of hydrogen from the alcohol", "delta_h_ev": 0.885, "delta_g_ev": 0.499, "log10_k": -8.4}
{"reaction": "CN(C)CN=CCO + C ⇌ CC=NCN(C)C + CO", "type": "exchange of groups with methane", "delta_h_ev": 0.301, "delta_g_ev": 0.196, "log10_k": -3.3}
{"reaction": "CN(C)CN=CCO + ClCl ⇌ CN(C)CN=CC(O)Cl + Cl", "type": "chlorination of a saturated carbon", "delta_h_ev": -1.413, "delta_g_ev": -1.379, "log10_k": 23.3}
{"reaction": "CN(C)CN=CCO + [H][H] ⇌ CN(C)CNCCO", "type": "hydrogenation of the C=N bond", "delta_h_ev": -0.999, "delta_g_ev": -0.581, "log10_k": 9.8}
{"reaction": "COC(=O)CC=NCF + ClCl ⇌ COC(=O)C(Cl)C=NCF + Cl", "type": "chlorination of a saturated carbon", "delta_h_ev": -1.055, "delta_g_ev": -1.034, "log10_k": 17.5}
{"reaction": "COC(=O)CC=NCF + ClCl ⇌ COC(=O)CC=NC(F)Cl + Cl", "type": "chlorination of a saturated carbon", "delta_h_ev": -1.247, "delta_g_ev": -1.214, "log10_k": 20.5}
{"reaction": "COC(=O)CC=NCF + O ⇌ CO + O=C(O)CC=NCF", "type": "hydrolysis of the C(=O)-O bond", "delta_h_ev": 0.222, "delta_g_ev": 0.194, "log10_k": -3.3}
{"reaction": "COC(=O)CC=NCF + C ⇌ CCC=NCF + COC=O", "type": "exchange of groups with methane", "delta_h_ev": 0.331, "delta_g_ev": 0.254, "log10_k": -4.3}
{"reaction": "COC(=O)CC=NCF + C ⇌ CC=NCF + COC(C)=O", "type": "exchange of groups with methane", "delta_h_ev": 0.020, "delta_g_ev": -0.091, "log10_k": 1.5}
{"reaction": "COC(=O)CC=NCF + [H][H] ⇌ COC(=O)CCNCF", "type": "hydrogenation of the C=N bond", "delta_h_ev": -1.142, "delta_g_ev": -0.739, "log10_k": 12.5}